**Calculated electron affinities of radicals (isolated molecules, 298.15 K, machine-learned potential, ±2 kJ/mol)**

radical,anion,electron affinity (kJ/mol)
CCOC(=O)[C](O)CN,CCOC(=O)[C-](O)CN,128.4
CC(=O)NCOC(=O)[C](N)C(C)(C)C,CC(=O)NCOC(=O)[C-](N)C(C)(C)C,146.9
CC(=O)NCOC(=O)C([NH])C(C)(C)C,CC(=O)NCOC(=O)C([NH-])C(C)(C)C,151.7
CCOC(=O)C(O)C[NH],CCOC(=O)C(O)C[NH-],156.2
O=C1[CH]C(c2ccccc2)CN1C1CC1,O=C1[CH-]C(c2ccccc2)CN1C1CC1,171.1
CC([NH])=N,CC(=N)[NH-],190.7
[CH2]C(=O)NCOC(=O)C(N)C(C)(C)C,[CH2-]C(=O)NCOC(=O)C(N)C(C)(C)C,191.8
CCOC(=O)C([O])CN,CCOC(=O)C([O-])CN,240.8
CC(=O)[N]COC(=O)C(N)C(C)(C)C,CC(=O)[N-]COC(=O)C(N)C(C)(C)C,312.9
[C]#CCCC([SiH3])=S,[C-]#CCCC([SiH3])=S,327.8